Effects of one substituent (computed, gas phase, 298.15 K, machine-learned potential, ±0.03 eV)

Bond dissociation enthalpy:

substituent: molecule, product, bond dissociation enthalpy (eV)
- dimethylamino: CC(=O)Oc1ccc(N(C)C)nc1, CC(=O)Oc1c[c]c(N(C)C)nc1 + [H], 4.814
- vinyl: C=Cc1ccc(OC(C)=O)cn1, C=Cc1[c]cc(OC(C)=O)cn1 + [H], 4.893
- H: CC(=O)Oc1cccnc1, CC(=O)Oc1c[c]cnc1 + [H], 4.907
- mercapto: CC(=O)Oc1ccc(S)nc1, CC(=O)Oc1c[c]c(S)nc1 + [H], 4.920
- ethynyl: C#Cc1ccc(OC(C)=O)cn1, C#Cc1[c]cc(OC(C)=O)cn1 + [H], 4.933
- acetoxy: CC(=O)Oc1ccc(OC(C)=O)nc1, CC(=O)Oc1c[c]c(OC(C)=O)nc1 + [H], 4.942
- bromo: CC(=O)Oc1ccc(Br)nc1, CC(=O)Oc1c[c]c(Br)nc1 + [H], 4.951
- trifluoromethyl: CC(=O)Oc1ccc(C(F)(F)F)nc1, CC(=O)Oc1c[c]c(C(F)(F)F)nc1 + [H], 4.958
- chloro: CC(=O)Oc1ccc(Cl)nc1, CC(=O)Oc1c[c]c(Cl)nc1 + [H], 4.959
- fluoro: CC(=O)Oc1ccc(F)nc1, CC(=O)Oc1c[c]c(F)nc1 + [H], 4.982
- formyl: CC(=O)Oc1ccc(C=O)nc1, CC(=O)Oc1c[c]c(C=O)nc1 + [H], 4.988
- carbamoyl: CC(=O)Oc1ccc(C(N)=O)nc1, CC(=O)Oc1c[c]c(C(N)=O)nc1 + [H], 5.011

- tert-butyl: CC(=O)NC(NC(=O)c1ccccc1)C(C)(C)C, CC(=O)NC(NC(=O)c1[c]cccc1)C(C)(C)C + [H], 4.791
- fluoro: CC(=O)NC(F)NC(=O)c1ccccc1, CC(=O)NC(F)NC(=O)c1[c]cccc1 + [H], 4.817
- nitro: CC(=O)NC(NC(=O)c1ccccc1)[N+](=O)[O-], CC(=O)NC(NC(=O)c1[c]cccc1)[N+](=O)[O-] + [H], 4.824
- methyl: CC(=O)NC(C)NC(=O)c1ccccc1, CC(=O)NC(C)NC(=O)c1[c]cccc1 + [H], 4.825
- cyano: CC(=O)NC(C#N)NC(=O)c1ccccc1, CC(=O)NC(C#N)NC(=O)c1[c]cccc1 + [H], 4.826
- H: CC(=O)NCNC(=O)c1ccccc1, CC(=O)NCNC(=O)c1[c]cccc1 + [H], 4.827
- acetamido: CC(=O)NC(NC(C)=O)NC(=O)c1ccccc1, CC(=O)NC(NC(C)=O)NC(=O)c1[c]cccc1 + [H], 4.832
- formyl: CC(=O)NC(C=O)NC(=O)c1ccccc1, CC(=O)NC(C=O)NC(=O)c1[c]cccc1 + [H], 4.836
- ethynyl: C#CC(NC(C)=O)NC(=O)c1ccccc1, C#CC(NC(C)=O)NC(=O)c1[c]cccc1 + [H], 4.837
- bromo: CC(=O)NC(Br)NC(=O)c1ccccc1, CC(=O)NC(Br)NC(=O)c1[c]cccc1 + [H], 4.841
- methoxy: COC(NC(C)=O)NC(=O)c1ccccc1, COC(NC(C)=O)NC(=O)c1[c]cccc1 + [H], 4.846
- hydroxymethyl: CC(=O)NC(CO)NC(=O)c1ccccc1, CC(=O)NC(CO)NC(=O)c1[c]cccc1 + [H], 4.976

Deprotonation enthalpy:

substituent: molecule, product, deprotonation enthalpy (eV)
- carbamoyl: CC(C)COC(=O)C(N)C(N)=O, CC(C)COC(=O)C([NH-])C(N)=O, 16.097
- trifluoromethyl: CC(C)COC(=O)C(N)C(F)(F)F, CC(C)COC(=O)C([NH-])C(F)(F)F, 16.197
- formyl: CC(C)COC(=O)C(N)C=O, CC(C)COC(=O)C([NH-])C=O, 16.239
- hydroxy: CC(C)COC(=O)C(N)O, CC(C)COC(=O)C([NH-])O, 16.275
- acetyl: CC(=O)C(N)C(=O)OCC(C)C, CC(=O)C([NH-])C(=O)OCC(C)C, 16.346
- aminomethyl: CC(C)COC(=O)C(N)CN, CC(C)COC(=O)C([NH-])CN, 16.506
- dimethylamino: CC(C)COC(=O)C(N)N(C)C, CC(C)COC(=O)C([NH-])N(C)C, 16.517
- methoxycarbonyl: COC(=O)C(N)C(=O)OCC(C)C, COC(=O)C([NH-])C(=O)OCC(C)C, 16.527
- benzyl: CC(C)COC(=O)C(N)Cc1ccccc1, CC(C)COC(=O)C([NH-])Cc1ccccc1, 16.565
- tert-butyl: CC(C)COC(=O)C(N)C(C)(C)C, CC(C)COC(=O)C([NH-])C(C)(C)C, 16.654
- methyl: CC(C)COC(=O)C(C)N, CC(C)COC(=O)C(C)[NH-], 16.719
- H: CC(C)COC(=O)CN, CC(C)COC(=O)C[NH-], 16.835